**Calculated isomers of C12H11F3O2 (gas phase, 298.15 K, from a machine-learned potential, ±0.3 kcal/mol)**

isomer: relative enthalpy (kcal/mol)
- FC(F)(F)O/C(=C/Oc1ccccc1)C1CC1: 0.0
- FC(F)(F)O/C(=C\Oc1ccccc1)C1CC1: 0.1